Reaction thermochemistry, computed (gas phase, 298.15 K, ±0.6 kcal/mol)

reaction: heat of reaction (kcal/mol); Gibbs energy of reaction (kcal/mol)
COC(=O)c1ccc2ccc(C(=O)O)nc2c1 + chlorine, ClCl = COC(=O)c1cc(Cl)c2ccc(C(=O)O)nc2c1 + hydrogen chloride, Cl: -28.1; -27.6
COC(=O)c1ccc2ccc(C(=O)O)nc2c1 + chlorine, ClCl = O=C(OCCl)c1ccc2ccc(C(=O)O)nc2c1 + hydrogen chloride, Cl: -27.6; -26.6
NCCC#CCC1CC1 + methane, C = CCC#CCC1CC1 + methylamine, CN: 5.8; 3.3
NCCC#CCC1CC1 + methane, C = C#CCCN + ethylcyclopropane, CCC1CC1: 6.7; 4.7
CSC(CO)CO = CSC(C=O)CO + hydrogen, [H][H]: 17.0; 8.4
CSC(CO)CO + methane, C = methanol, CO + CSC(C)CO: 5.9; 3.9